Isomers (computed, gas phase, 298.15 K, machine-learned potential, ±0.4 kcal/mol)

**C11H12S**

isomer                       enthalpy above the lowest of these (kcal/mol)
S[C@@H]1CCC=C1c1ccccc1       0.0
C=C[C@@H]1CCC=C1c1cccs1      18.1
S[C@@H]1C=C(Cc2ccccc2)C1     25.2
C=C(C)C1=C[C@@H](c2cccs2)C1  36.9

**C19H34N2O2S**

isomer                                                     enthalpy above the lowest of these (kcal/mol)
O=S(=O)(N[C@@H]1CN[C@@H]2CCCC[C@@]23CCCCCC[C@@H]13)C1CCC1  0.0
O=S(=O)(N[C@@H]1CN[C@@H]2CCCC[C@@]23CCCCCC[C@H]13)C1CCC1   1.3
O=S(=O)(N[C@@H]1CN[C@@H]2CCCC[C@]23CCCCCC[C@@H]13)C1CCC1   6.5
O=S(=O)(N[C@@H]1CN[C@H]2CCCC[C@@]23CCCCCC[C@H]13)C1CCC1    8.6